Calculated conformers (isolated molecules, atoms numbered as in the SMILES, hydrogens last, ±0.1 kcal/mol)

CC#C[C@H]1CCC=C1c1ccc(C)cc1

{"conformer": "1", "shape": "C7-C8-C9-C10 -17°", "relative_energy_kcal_per_mol": 0.00}
{"conformer": "2", "shape": "C7-C8-C9-C10 -17°", "relative_energy_kcal_per_mol": 0.02}
{"conformer": "3", "shape": "C7-C8-C9-C10 28°", "relative_energy_kcal_per_mol": 0.20}

C=C(C(C)=O)[C@]1(O)OC[C@]1(NO)C(=O)C#N

{"conformer": "1", "shape": "C1-C2-C3-C4 16°; C1-C2-C6-O7 139°; C2-C6-O7-H22 33°; C9-C10-N11-O12 -60°; C10-N11-O12-H26 -130°; hydrogen bond O7-H···O5 1.77 Å", "relative_energy_kcal_per_mol": 0.00}
{"conformer": "2", "shape": "C1-C2-C3-C4 17°; C1-C2-C6-O7 -2°; C2-C6-O7-H22 -176°; C9-C10-N11-O12 48°; C10-N11-O12-H26 -122°; hydrogen bond O7-H···O12 1.93 Å", "relative_energy_kcal_per_mol": 1.75}
{"conformer": "3", "shape": "C1-C2-C3-C4 13°; C1-C2-C6-O7 -1°; C2-C6-O7-H22 177°; C9-C10-N11-O12 -176°; C10-N11-O12-H26 -103°", "relative_energy_kcal_per_mol": 2.23}
{"conformer": "4", "shape": "C1-C2-C3-C4 21°; C1-C2-C6-O7 134°; C2-C6-O7-H22 38°; C9-C10-N11-O12 160°; C10-N11-O12-H26 102°; hydrogen bond O7-H···O5 1.79 Å", "relative_energy_kcal_per_mol": 2.63}

C=C(C(C)=O)[C@]1(O)OC[C@@]1(NO)C(=O)C#N

{"conformer": "1", "shape": "C1-C2-C3-C4 11°; C1-C2-C6-O7 121°; C2-C6-O7-H22 50°; C9-C10-N11-O12 67°; C10-N11-O12-H26 123°; hydrogen bond O7-H···O5 1.97 Å", "relative_energy_kcal_per_mol": 0.00}
{"conformer": "2", "shape": "C1-C2-C3-C4 11°; C1-C2-C6-O7 117°; C2-C6-O7-H22 49°; C9-C10-N11-O12 65°; C10-N11-O12-H26 -129°; hydrogen bond O7-H···O5 2.04 Å", "relative_energy_kcal_per_mol": 0.02}
{"conformer": "3", "shape": "C1-C2-C3-C4 8°; C1-C2-C6-O7 118°; C2-C6-O7-H22 48°; C9-C10-N11-O12 76°; C10-N11-O12-H26 -127°; hydrogen bond O7-H···O5 2.05 Å", "relative_energy_kcal_per_mol": 0.19}
{"conformer": "4", "shape": "C1-C2-C3-C4 -11°; C1-C2-C6-O7 115°; C2-C6-O7-H22 -63°; C9-C10-N11-O12 67°; C10-N11-O12-H26 -129°; hydrogen bond N11-H···O5 2.26 Å", "relative_energy_kcal_per_mol": 1.77}
{"conformer": "5", "shape": "C1-C2-C3-C4 125°; C1-C2-C6-O7 -12°; C2-C6-O7-H22 -69°; C9-C10-N11-O12 -177°; C10-N11-O12-H26 114°; hydrogen bond O12-H···O5 1.97 Å", "relative_energy_kcal_per_mol": 3.11}

CN(C)[C@H](C/N=C(\C#N)c1n[nH]nc1Br)c1nnno1

{"conformer": "1", "shape": "C1-N2-C4-C5 -151°; N2-C4-C5-N6 70°; C4-C5-N6-C7 -100°; N6-C7-C10-N11 172°; N2-C4-C16-N17 108°", "relative_energy_kcal_per_mol": 0.00}
{"conformer": "2", "shape": "C1-N2-C4-C5 -154°; N2-C4-C5-N6 71°; C4-C5-N6-C7 -100°; N6-C7-C10-N11 171°; N2-C4-C16-N17 -84°", "relative_energy_kcal_per_mol": 0.43}
{"conformer": "3", "shape": "C1-N2-C4-C5 -162°; N2-C4-C5-N6 -179°; C4-C5-N6-C7 -143°; N6-C7-C10-N11 178°; N2-C4-C16-N17 -94°", "relative_energy_kcal_per_mol": 0.72}
{"conformer": "4", "shape": "C1-N2-C4-C5 -162°; N2-C4-C5-N6 -180°; C4-C5-N6-C7 173°; N6-C7-C10-N11 -172°; N2-C4-C16-N17 -90°", "relative_energy_kcal_per_mol": 0.96}
{"conformer": "5", "shape": "C1-N2-C4-C5 -167°; N2-C4-C5-N6 -86°; C4-C5-N6-C7 159°; N6-C7-C10-N11 179°; N2-C4-C16-N17 2°", "relative_energy_kcal_per_mol": 1.71}

COC(=O)[SiH2]OCc1ccc(C)cc1

{"conformer": "1", "shape": "C1-O2-C3-O4 0°; O2-C3-Si5-O6 -175°; C3-Si5-O6-C7 -54°; Si5-O6-C7-C8 -45°; O6-C7-C8-C9 -74°", "relative_energy_kcal_per_mol": 0.00}
{"conformer": "2", "shape": "C1-O2-C3-O4 -3°; O2-C3-Si5-O6 -28°; C3-Si5-O6-C7 -75°; Si5-O6-C7-C8 63°; O6-C7-C8-C9 81°", "relative_energy_kcal_per_mol": 0.35}
{"conformer": "3", "shape": "C1-O2-C3-O4 3°; O2-C3-Si5-O6 27°; C3-Si5-O6-C7 75°; Si5-O6-C7-C8 -64°; O6-C7-C8-C9 95°", "relative_energy_kcal_per_mol": 0.36}
{"conformer": "4", "shape": "C1-O2-C3-O4 0°; O2-C3-Si5-O6 2°; C3-Si5-O6-C7 -57°; Si5-O6-C7-C8 -42°; O6-C7-C8-C9 -73°", "relative_energy_kcal_per_mol": 0.63}
{"conformer": "5", "shape": "C1-O2-C3-O4 0°; O2-C3-Si5-O6 5°; C3-Si5-O6-C7 -57°; Si5-O6-C7-C8 -46°; O6-C7-C8-C9 -76°", "relative_energy_kcal_per_mol": 0.64}

CCO[C@H]1CC[C@H](C(C)=O)[C@H]2C[C@H](Cl)CS[C@H]21

{"conformer": "1", "shape": "C1-C2-O3-C4 -172°; C2-O3-C4-C5 174°; C6-C7-C8-C9 94°; O3 on C4 equatorial; C8 on C7 equatorial; C12 on C11 equatorial; S16 on C17 axial; C7 on C11 axial; Cl14 on C13 equatorial; C4 on C17 equatorial", "relative_energy_kcal_per_mol": 0.00}
{"conformer": "2", "shape": "C1-C2-O3-C4 -171°; C2-O3-C4-C5 174°; C6-C7-C8-C9 -48°; O3 on C4 equatorial; C8 on C7 equatorial; C12 on C11 equatorial; S16 on C17 axial; C7 on C11 axial; Cl14 on C13 equatorial; C4 on C17 equatorial", "relative_energy_kcal_per_mol": 1.25}
{"conformer": "3", "shape": "C1-C2-O3-C4 175°; C2-O3-C4-C5 75°; C6-C7-C8-C9 116°; O3 on C4 equatorial; C8 on C7 equatorial; C12 on C11 equatorial; S16 on C17 axial; C7 on C11 axial; Cl14 on C13 equatorial; C4 on C17 equatorial", "relative_energy_kcal_per_mol": 1.53}
{"conformer": "4", "shape": "C1-C2-O3-C4 -63°; C2-O3-C4-C5 179°; C6-C7-C8-C9 -49°; O3 on C4 equatorial; C8 on C7 equatorial; C12 on C11 equatorial; S16 on C17 axial; C7 on C11 axial; Cl14 on C13 equatorial; C4 on C17 equatorial", "relative_energy_kcal_per_mol": 2.64}